**Conformers (computed, gas phase, atoms numbered as in the SMILES, hydrogens last, ±0.4 kJ/mol)**

**O=[N+]([O-])[C@H]1CC[C@@H]2CNCC[C@H]21**

conformer: shape | ΔE (kJ/mol)
- 1: O1-N2-C4-C5 -33°; C6 on C7 equatorial; C4 on C12 equatorial | 0.0
- 2: O1-N2-C4-C5 -42° | 23.0
- 3: O1-N2-C4-C5 -42° | 25.6

**O=[N+]([O-])[C@H]1CC[C@@H]2CNCC[C@@H]21**

- 1: O1-N2-C4-C5 -42°; C6 on C7 equatorial; C4 on C12 axial | 0.0
- 2: O1-N2-C4-C5 -49° | 11.2
- 3: O1-N2-C4-C5 -38° | 16.0
- 4: O1-N2-C4-C5 -53° | 19.0

**O=[N+]([O-])[C@H]1CCC[C@H](CCSc2ncon2)C1**

- 1: O1-N2-C4-C5 22°; C7-C8-C9-C10 67°; C8-C9-C10-S11 178°; C9-C10-S11-C12 78°; C10-S11-C12-N13 -179°; N2 on C4 axial; C9 on C8 equatorial | 0.0
- 2: O1-N2-C4-C5 43°; C7-C8-C9-C10 69°; C8-C9-C10-S11 -179°; C9-C10-S11-C12 75°; C10-S11-C12-N13 15°; N2 on C4 axial; C9 on C8 equatorial | 4.5
- 3: O1-N2-C4-C5 26°; C7-C8-C9-C10 169°; C8-C9-C10-S11 -63°; C9-C10-S11-C12 -74°; C10-S11-C12-N13 -16°; N2 on C4 axial; C9 on C8 equatorial | 5.5
- 4: O1-N2-C4-C5 -175°; C7-C8-C9-C10 70°; C8-C9-C10-S11 73°; C9-C10-S11-C12 -88°; C10-S11-C12-N13 -27°; N2 on C4 axial; C9 on C8 equatorial | 5.6
- 5: O1-N2-C4-C5 47°; C7-C8-C9-C10 60°; C8-C9-C10-S11 -89°; C9-C10-S11-C12 -76°; C10-S11-C12-N13 178°; N2 on C4 axial; C9 on C8 equatorial | 6.6